## Vibrations of Fc1ncc(Cl)cn1, C4H2ClFN2, computed (gas phase, harmonic)

Vibrational wavenumbers, cm⁻¹: 115, 257, 334, 404, 427, 490, 524, 652, 694, 803, 888, 959, 988, 1044, 1166, 1209, 1296, 1355, 1403, 1470, 1606, 1621, 3200, 3200
Zero-point energy: 1.618 eV
Entropy at 298.15 K (vibrations below 60 cm^-1 counted as 60): 328.0 J/(mol K)
Rotational constants (GHz): 6.104, 1.014, 0.870